## Bond lengths and angles of O=C(O)Cc1ccc(F)cc1, calculated (isolated molecules, atoms numbered as in the SMILES, hydrogens last)

bond	length (Å)
O1=C2	1.202
C2-O3	1.348
C2-C4	1.507
C4-C5	1.511
C5:C6	1.392
C6:C7	1.391
C7:C8	1.382
C8-F9	1.343
C8:C10	1.383
C10:C11	1.389
C11:C5	1.395
O3-H12	0.966
C4-H13	1.087
C4-H14	1.087
C6-H15	1.082
C7-H16	1.080
C10-H17	1.080
C11-H18	1.082

angle	value (degrees)
O1-C2-O3	122.9
O1-C2-C4	125.3
O3-C2-C4	111.8
C2-C4-C5	109.7
C4-C5-C6	120.9
C4-C5-C11	120.0
C6-C5-C11	119.1
C5-C6-C7	120.9
C6-C7-C8	118.4
C7-C8-F9	118.9
C7-C8-C10	122.3
F9-C8-C10	118.8
C8-C10-C11	118.5
C10-C11-C5	120.8